A relaxed molecule: computed positions (pm); atoms in no particular order

Positions:
H1 -117.7 166.9 -233.0
C2 -122.0 38.8 -60.2
C3 159.4 -36.1 165.0
H4 -230.3 35.4 -47.6
H5 267.0 -25.7 176.7
C6 -83.4 67.6 -203.9
H7 19.1 -133.5 251.0
H8 112.9 62.7 166.2
H9 24.7 64.1 -215.7
H10 -127.6 -5.5 -271.2
H11 -83.2 114.4 7.9
S12 -67.0 -124.6 -2.5
O13 112.3 -117.0 268.4
S14 135.9 -107.6 -1.0

Bonds of each atom but hydrogen, with their lengths:
C2: H4 109.1, C6 151.6, H11 108.9, S12 181.8
C3: H5 108.7, H8 109.2, O13 139.5, S14 182.3
C6: H1 109.0, C2 151.6, H9 108.8, H10 108.7
S12: C2 181.8, S14 203.6
O13: C3 139.5, H7 96.2
S14: C3 182.3, S12 203.6

SMILES: CCSSCO

Atoms in the order of the SMILES: C6, C2, S12, S14, C3, O13